Enthalpies of homolysis of C=C(C)C1CC(=O)N1 (calculated, gas phase, 298.15 K, machine-learned potential, ±0.5 kcal/mol)

bond	radicals formed	enthalpy of homolysis (kcal/mol)
C-H	C=C(C)[C]1CC(=O)N1 + [H]	84.6
C-H	[CH2]C(=C)C1CC(=O)N1 + [H]	89.0
C-C	C=[C]C + O=C1C[CH]N1	98.4
C-C	C=[C]C1CC(=O)N1 + [CH3]	101.1
C-H	C=C(C)C1[CH]C(=O)N1 + [H]	101.4
N-H	C=C(C)C1CC(=O)[N]1 + [H]	109.2
C-H	[CH]=C(C)C1CC(=O)N1 + [H]	112.5